## Conformers, calculated (gas phase, atoms numbered as in the SMILES, hydrogens last, from a machine-learned potential, ±0.1 kcal/mol)

### CC(=O)[C@H]1CCC[C@H](C(=O)O)N1

| conformer | shape | relative energy (kcal/mol) |
| --- | --- | --- |
| 1 | C1-C2-C4-C5 83°; C7-C8-C9-O10 29°; C8-C9-O11-H24 5°; C2 on C4 equatorial; C9 on C8 axial; hydrogen bond O11-H···N12 1.92 Å | 0.00 |
| 2 | C1-C2-C4-C5 -168°; C7-C8-C9-O10 -94°; C8-C9-O11-H24 -176°; C2 on C4 axial; C9 on C8 equatorial | 1.93 |
| 3 | C1-C2-C4-C5 85°; C7-C8-C9-O10 -106°; C8-C9-O11-H24 -178°; C2 on C4 equatorial; C9 on C8 axial | 2.62 |

### NC[C@]1(Cl)OC[C@H]2CCC[C@H]21

| conformer | shape | relative energy (kcal/mol) |
| --- | --- | --- |
| 1 | H12-N1-C2-C3 -61°; N1-C2-C3-Cl4 61° | 0.00 |
| 2 | H12-N1-C2-C3 171°; N1-C2-C3-Cl4 178° | 0.52 |
| 3 | H12-N1-C2-C3 -172°; N1-C2-C3-Cl4 -66° | 0.71 |
| 4 | H12-N1-C2-C3 -59°; N1-C2-C3-Cl4 -64° | 0.72 |
| 5 | H12-N1-C2-C3 -52°; N1-C2-C3-Cl4 175° | 0.87 |

### NC[C@]1(Cl)OC[C@H]2CCC[C@@H]21

| conformer | shape | relative energy (kcal/mol) |
| --- | --- | --- |
| 1 | H12-N1-C2-C3 53°; N1-C2-C3-Cl4 66° | 0.00 |
| 2 | H12-N1-C2-C3 -70°; N1-C2-C3-Cl4 177° | 0.39 |
| 3 | H12-N1-C2-C3 67°; N1-C2-C3-Cl4 -58° | 0.92 |
| 4 | H12-N1-C2-C3 -54°; N1-C2-C3-Cl4 175° | 1.56 |

### NC[C@]1(Cl)OC[C@@H]2CCC[C@H]21

| conformer | shape | relative energy (kcal/mol) |
| --- | --- | --- |
| 1 | H12-N1-C2-C3 53°; N1-C2-C3-Cl4 63° | 0.00 |
| 2 | H12-N1-C2-C3 172°; N1-C2-C3-Cl4 178° | 0.18 |
| 3 | H12-N1-C2-C3 -174°; N1-C2-C3-Cl4 -66° | 0.52 |
| 4 | H12-N1-C2-C3 -59°; N1-C2-C3-Cl4 -61° | 0.55 |

### COC(=O)c1cc2ccc(OC)cc2o1

| conformer | shape | relative energy (kcal/mol) |
| --- | --- | --- |
| 1 | C1-O2-C3-O4 0°; O2-C3-C5-C6 -180°; C9-C10-O11-C12 -179° | 0.00 |
| 2 | C1-O2-C3-O4 0°; O2-C3-C5-C6 -1°; C9-C10-O11-C12 179° | 0.07 |
| 3 | C1-O2-C3-O4 0°; O2-C3-C5-C6 -180°; C9-C10-O11-C12 0° | 0.96 |
| 4 | C1-O2-C3-O4 0°; O2-C3-C5-C6 -1°; C9-C10-O11-C12 0° | 1.15 |

### Cc1ccc(CNC(=O)CCF)cc1

| conformer | shape | relative energy (kcal/mol) |
| --- | --- | --- |
| 1 | C4-C5-C6-N7 74°; C5-C6-N7-C8 -91°; C6-N7-C8-O9 -6°; N7-C8-C10-C11 -52°; C8-C10-C11-F12 73° | 0.00 |
| 2 | C4-C5-C6-N7 76°; C5-C6-N7-C8 -89°; C6-N7-C8-O9 -5°; N7-C8-C10-C11 -47°; C8-C10-C11-F12 72° | 0.01 |
| 3 | C4-C5-C6-N7 104°; C5-C6-N7-C8 94°; C6-N7-C8-O9 4°; N7-C8-C10-C11 -128°; C8-C10-C11-F12 69° | 0.34 |
| 4 | C4-C5-C6-N7 -107°; C5-C6-N7-C8 -92°; C6-N7-C8-O9 -6°; N7-C8-C10-C11 176°; C8-C10-C11-F12 -179° | 0.75 |
| 5 | C4-C5-C6-N7 83°; C5-C6-N7-C8 -173°; C6-N7-C8-O9 5°; N7-C8-C10-C11 63°; C8-C10-C11-F12 -71° | 0.98 |